## Bonds broken and formed, calculated (isolated molecules, 298.15 K, bond dissociation enthalpies in kcal/mol, from a machine-learned potential, ±0.6 kcal/mol)

NCCC(=O)OC(=O)CCF + ClCl (chlorine) -> Cl (hydrogen chloride) + NCCC(=O)OC(=O)CC(F)Cl: ΔH -29.0 kcal/mol
  broken: H-C in NCCC(=O)OC(=O)CCF 100.3, Cl-Cl in ClCl (chlorine) 57.8
  formed: H-Cl in Cl (hydrogen chloride) 103.0, C-Cl in NCCC(=O)OC(=O)CC(F)Cl 84.1

CC(=O)CC(=O)C=CC[N+](=O)[O-] + ClCl (chlorine) -> O=[N+]([O-])CC=CCl + CC(=O)CC(=O)Cl: ΔH -23.1 kcal/mol
  broken: C-C in CC(=O)CC(=O)C=CC[N+](=O)[O-] 97.0, Cl-Cl in ClCl (chlorine) 57.8
  formed: C-Cl in O=[N+]([O-])CC=CCl 94.9, C-Cl in CC(=O)CC(=O)Cl 83.0